**Bonds broken and formed, calculated (gas phase, 298.15 K, bond dissociation enthalpies in kJ/mol, from a machine-learned potential, ±3 kJ/mol)**

COc1ccc(C(=C[N+](=O)[O-])C2CC2)cc1 + hydrogen sulfide, S → mercaptocyclopropane, SC1CC1 + COc1ccc(C=C[N+](=O)[O-])cc1: ΔH 14 kJ/mol
  broken: C-C in COc1ccc(C(=C[N+](=O)[O-])C2CC2)cc1 424, S-H in hydrogen sulfide, S 380
  formed: C-S in mercaptocyclopropane, SC1CC1 349, C-H in COc1ccc(C=C[N+](=O)[O-])cc1 441